**Electron affinities of radicals (calculated, gas phase, 298.15 K, from a machine-learned potential, ±0.5 kcal/mol)**

| radical | anion | electron affinity (kcal/mol) |
| --- | --- | --- |
| C#CCNC(=O)[CH]OC | C#CCNC(=O)[CH-]OC | 28.8 |
| C[C](C=O)CC(C)C | C[C-](C=O)CC(C)C | 36.9 |
| [CH2]C(=O)NCPF | [CH2-]C(=O)NCPF | 41.0 |
| CC(=O)[N]CPF | CC(=O)[N-]CPF | 66.1 |
| C#CC[N]C(=O)COC | C#CC[N-]C(=O)COC | 71.9 |
| [C]#CCNC(=O)COC | [C-]#CCNC(=O)COC | 77.3 |